# Enthalpies of isomers, calculated (isolated molecules, 298.15 K)

## C13H22F3NO3S (±0.3 kcal/mol)

isomer	enthalpy above the lowest of these (kcal/mol)
CSC(C)(C)COC(=O)N1CCC[C@@H]1C[C@H](O)C(F)(F)F	0.4
CSC(C)(C)COC(=O)N1CCC[C@@H]1C[C@@H](O)C(F)(F)F	0.0

## C10H9F3 (±0.2 kcal/mol)

isomer	enthalpy above the lowest of these (kcal/mol)
CC#C/C=C/C=C/C=C/C(F)(F)F	0.0
CC#C/C=C/C=C\C=C\C(F)(F)F	1.5
CC#C/C=C/C=C/C=C\C(F)(F)F	2.7
CC#C/C=C/C=C\C=C/C(F)(F)F	4.6

## C13H13N (±0.6 kcal/mol)

isomer	enthalpy above the lowest of these (kcal/mol)
C#Cc1ccc2c(C(C)C)c[nH]c2c1	32.6
CCc1ccc(-c2ccncc2)cc1	0.0
C=Cc1c[nH]c2cc(C3CC3)ccc12	29.2
NCc1ccc(-c2ccccc2)cc1	0.7
C=Cc1ccc2c(C3CC3)c[nH]c2c1	29.3
c1ccc(-c2ccc(C3CC3)[nH]2)cc1	21.6

## C10H9NO4 (±0.2 kcal/mol)

isomer	enthalpy above the lowest of these (kcal/mol)
O=C/C=C\[C@@H](O)c1ccc([N+](=O)[O-])cc1	1.1
O=C/C=C/[C@@H](O)c1ccc([N+](=O)[O-])cc1	0.0

## C16H22ClNO2S2 (±0.3 kcal/mol)

isomer	enthalpy above the lowest of these (kcal/mol)
N[C@@]12CCO[C@@H](Cl)[C@@H]1[C@@](S)(COc1ccccc1)CCCS2	3.2
N[C@@]12CCO[C@@H](Cl)[C@H]1[C@@](S)(COc1ccccc1)CCCS2	4.7
N[C@@]12CCO[C@@H](Cl)[C@@H]1[C@](S)(COc1ccccc1)CCCS2	2.6
N[C@@]12CCO[C@@H](Cl)[C@H]1[C@](S)(COc1ccccc1)CCCS2	0.0

## C6H7F (±0.17 kcal/mol)

isomer	enthalpy above the lowest of these (kcal/mol)
CC#C/C=C\CF	0.0
CC#C/C=C/CF	0.1

## C8H8O3 (±0.2 kcal/mol)

isomer	enthalpy above the lowest of these (kcal/mol)
C#C/C=C\OCC(=C)C(=O)O	0.9
C#C/C=C/OCC(=C)C(=O)O	0.0

## C6H10O2 (±0.4 kcal/mol)

isomer	enthalpy above the lowest of these (kcal/mol)
C#CCOCCCO	25.8
C#C[C@@](O)(CC)OC	16.9
C#CC[C@@H](O)[C@H](C)O	7.4
COCC=C=CCO	25.8
CC#CC[C@@H](O)OC	11.3
C1OC[C@@H]2CC[C@@H]2O1	0.0